**Bond strengths (computed, isolated molecules, 298.15 K, some bonds left out, ±1.8 kJ/mol)**

**CC(C)(O)O**

bond	radicals formed	bond dissociation enthalpy (kJ/mol)
O-H	CC(C)([O])O + hydrogen atom ([H])	448
C-H	[CH2]C(C)(O)O + hydrogen atom ([H])	433
C-O	C[C](C)O + hydroxyl radical ([OH])	421
C-C	methyl radical ([CH3]) + C[C](O)O	374

**CC(C)C(C)(O)O**

bond	radicals formed	bond dissociation enthalpy (kJ/mol)
O-H	CC(C)C(C)([O])O + hydrogen atom ([H])	444
C-H	[CH2]C(O)(O)C(C)C + hydrogen atom ([H])	430
C-H	[CH2]C(C)C(C)(O)O + hydrogen atom ([H])	424
C-O	C[C](O)C(C)C + hydroxyl radical ([OH])	421
C-H	C[C](C)C(C)(O)O + hydrogen atom ([H])	407
C-C	methyl radical ([CH3]) + C[CH]C(C)(O)O	371
C-C	CC(C)[C](O)O + methyl radical ([CH3])	370
C-C	isopropyl radical (C[CH]C) + C[C](O)O	361

**CC(C)C(O)(O)CC=O**

bond	radicals formed	bond dissociation enthalpy (kJ/mol)
O-H	CC(C)C([O])(O)CC=O + hydrogen atom ([H])	450
C-H	[CH2]C(C)C(O)(O)CC=O + hydrogen atom ([H])	422
C-O	CC(C)[C](O)CC=O + hydroxyl radical ([OH])	415
C-H	C[C](C)C(O)(O)CC=O + hydrogen atom ([H])	407
C-H	CC(C)C(O)(O)[CH]C=O + hydrogen atom ([H])	394
C-H	CC(C)C(O)(O)C[C]=O + hydrogen atom ([H])	376
C-C	methyl radical ([CH3]) + C[CH]C(O)(O)CC=O	372
C-C	[CH2]C(O)(O)C(C)C + formyl radical ([CH]=O)	358
C-C	isopropyl radical (C[CH]C) + O=CC[C](O)O	353
C-C	CC(C)[C](O)O + [CH2]C=O	343

**CC(C)C(O)(O)CCN**

bond	radicals formed	bond dissociation enthalpy (kJ/mol)
O-H	CC(C)C([O])(O)CCN + hydrogen atom ([H])	450
C-H	CC(C)C(O)(O)[CH]CN + hydrogen atom ([H])	425
C-H	[CH2]C(C)C(O)(O)CCN + hydrogen atom ([H])	422
N-H	CC(C)C(O)(O)CC[NH] + hydrogen atom ([H])	420
C-O	CC(C)[C](O)CCN + hydroxyl radical ([OH])	414
C-H	C[C](C)C(O)(O)CCN + hydrogen atom ([H])	406
C-H	CC(C)C(O)(O)C[CH]N + hydrogen atom ([H])	387
C-C	CC(C)[C](O)O + [CH2]CN	384
C-C	methyl radical ([CH3]) + C[CH]C(O)(O)CCN	373
C-N	[CH2]CC(O)(O)C(C)C + amino radical ([NH2])	372
C-C	[CH2]C(O)(O)C(C)C + [CH2]N	364
C-C	isopropyl radical (C[CH]C) + NCC[C](O)O	353

**CC(C)CC(O)(O)CN**

bond	radicals formed	bond dissociation enthalpy (kJ/mol)
O-H	CC(C)CC([O])(O)CN + hydrogen atom ([H])	451
N-H	CC(C)CC(O)(O)C[NH] + hydrogen atom ([H])	427
C-H	[CH2]C(C)CC(O)(O)CN + hydrogen atom ([H])	424
C-H	CC(C)[CH]C(O)(O)CN + hydrogen atom ([H])	419
C-O	CC(C)C[C](O)CN + hydroxyl radical ([OH])	411
C-H	C[C](C)CC(O)(O)CN + hydrogen atom ([H])	400
C-H	CC(C)CC(O)(O)[CH]N + hydrogen atom ([H])	397
C-N	[CH2]C(O)(O)CC(C)C + amino radical ([NH2])	379
C-C	isopropyl radical (C[CH]C) + [CH2]C(O)(O)CN	366
C-C	[CH2]C(C)C + NC[C](O)O	366
C-C	methyl radical ([CH3]) + C[CH]CC(O)(O)CN	362
C-C	CC(C)C[C](O)O + [CH2]N	350

**CC(N)(O)O**

bond	radicals formed	bond dissociation enthalpy (kJ/mol)
O-H	CC(N)([O])O + hydrogen atom ([H])	443
N-H	CC([NH])(O)O + hydrogen atom ([H])	435
C-H	[CH2]C(N)(O)O + hydrogen atom ([H])	431
C-O	C[C](N)O + hydroxyl radical ([OH])	423
C-N	C[C](O)O + amino radical ([NH2])	384
C-C	methyl radical ([CH3]) + N[C](O)O	371

**CC(O)(O)B(O)O**

bond	radicals formed	bond dissociation enthalpy (kJ/mol)
B-O	CC(O)(O)[B]O + hydroxyl radical ([OH])	633
C-H	[CH2]C(O)(O)B(O)O + hydrogen atom ([H])	427
O-H	CC([O])(O)B(O)O + hydrogen atom ([H])	411
C-B	C[C](O)O + O[B]O	401
C-O	C[C](O)B(O)O + hydroxyl radical ([OH])	359
C-C	methyl radical ([CH3]) + OB(O)[C](O)O	310

**CC(O)(O)Br**

bond	radicals formed	bond dissociation enthalpy (kJ/mol)
C-H	[CH2]C(O)(O)Br + hydrogen atom ([H])	425
C-O	C[C](O)Br + hydroxyl radical ([OH])	411
C-C	methyl radical ([CH3]) + O[C](O)Br	373
C-Br	C[C](O)O + bromine atom ([Br])	288